Computed bond lengths and angles (gas phase, atoms numbered as in the SMILES, hydrogens last)

**CC(C)(C)Nc1nnon1**

| bond | length (Å) |
| --- | --- |
| C1-C2 | 1.526 |
| C2-C3 | 1.523 |
| C2-C4 | 1.525 |
| C2-N5 | 1.479 |
| N5-C6 | 1.360 |
| C6:N7 | 1.385 |
| N7:N8 | 1.259 |
| N8:O9 | 1.370 |
| O9:N10 | 1.371 |
| N10:C6 | 1.307 |

| angle | value (degrees) |
| --- | --- |
| C1-C2-C3 | 109.9 |
| C1-C2-C4 | 110.8 |
| C1-C2-N5 | 111.5 |
| C3-C2-C4 | 109.5 |
| C3-C2-N5 | 105.3 |
| C4-C2-N5 | 109.7 |
| C2-N5-C6 | 123.0 |
| N5-C6-N7 | 123.8 |
| N5-C6-N10 | 124.6 |
| N7-C6-N10 | 111.5 |
| C6-N7-N8 | 107.0 |
| N7-N8-O9 | 108.8 |
| N8-O9-N10 | 109.1 |
| O9-N10-C6 | 103.6 |

**CC(C)COC(=O)C[N+](=O)[O-]**

| bond | length (Å) |
| --- | --- |
| C1-C2 | 1.524 |
| C2-C3 | 1.523 |
| C2-C4 | 1.512 |
| C4-O5 | 1.445 |
| O5-C6 | 1.324 |
| C6=O7 | 1.201 |
| C6-C8 | 1.516 |
| C8-N9 | 1.487 |
| N9=O10 | 1.220 |
| N9-O11 | 1.221 |

| angle | value (degrees) |
| --- | --- |
| C1-C2-C3 | 111.3 |
| C1-C2-C4 | 108.7 |
| C3-C2-C4 | 111.2 |
| C2-C4-O5 | 107.8 |
| C4-O5-C6 | 115.7 |
| O5-C6-O7 | 126.2 |
| O5-C6-C8 | 112.5 |
| O7-C6-C8 | 121.3 |
| C6-C8-N9 | 112.1 |
| C8-N9-O10 | 117.3 |
| C8-N9-O11 | 116.8 |
| O10-N9-O11 | 125.9 |